**Calculated bond dissociation enthalpies (isolated molecules, 298.15 K, ±0.7 kcal/mol)**

FC(F)(F)Oc1ccc(CC2CCC3CCCCOC3C2)cc1:

bond: radicals formed | bond dissociation enthalpy (kcal/mol)
- C-F: fluorine atom, [F] + F[C](F)Oc1ccc(CC2CCC3CCCCOC3C2)cc1 | 127.1
- C-O: F[C](F)F + [O]c1ccc(CC2CCC3CCCCOC3C2)cc1 | 80.3
- C-O: [O]C(F)(F)F + [c]1ccc(CC2CCC3CCCCOC3C2)cc1 | 110.9
- C-C: FC(F)(F)Oc1cc[c]cc1 + [CH2]C1CCC2CCCCOC2C1 | 103.6
- C-C: [CH2]c1ccc(OC(F)(F)F)cc1 + [CH]1CCC2CCCCOC2C1 | 77.6
- C-H: FC(F)(F)Oc1[c]cc(CC2CCC3CCCCOC3C2)cc1 + hydrogen atom, [H] | 114.2
- C-H: FC(F)(F)Oc1c[c]c(CC2CCC3CCCCOC3C2)cc1 + hydrogen atom, [H] | 112.5
- C-H: FC(F)(F)Oc1ccc([CH]C2CCC3CCCCOC3C2)cc1 + hydrogen atom, [H] | 91.5
- C-H: FC(F)(F)Oc1ccc(C[C]2CCC3CCCCOC3C2)cc1 + hydrogen atom, [H] | 98.1
- C-H: FC(F)(F)Oc1ccc(CC2[CH]CC3CCCCOC3C2)cc1 + hydrogen atom, [H] | 100.2
- C-H: FC(F)(F)Oc1ccc(CC2C[CH]C3CCCCOC3C2)cc1 + hydrogen atom, [H] | 99.0
- C-H: FC(F)(F)Oc1ccc(CC2CC[C]3CCCCOC3C2)cc1 + hydrogen atom, [H] | 94.9
- C-H: FC(F)(F)Oc1ccc(CC2CCC3[CH]CCCOC3C2)cc1 + hydrogen atom, [H] | 97.8
- C-H: FC(F)(F)Oc1ccc(CC2CCC3C[CH]CCOC3C2)cc1 + hydrogen atom, [H] | 98.3
- C-H: FC(F)(F)Oc1ccc(CC2CCC3CC[CH]COC3C2)cc1 + hydrogen atom, [H] | 99.5
- C-H: FC(F)(F)Oc1ccc(CC2CCC3CCC[CH]OC3C2)cc1 + hydrogen atom, [H] | 96.3
- C-H: FC(F)(F)Oc1ccc(CC2CCC3CCCCO[C]3C2)cc1 + hydrogen atom, [H] | 93.6
- C-H: FC(F)(F)Oc1ccc(CC2[CH]C3OCCCCC3CC2)cc1 + hydrogen atom, [H] | 99.8

FC(F)(F)Oc1ccc2nonc2c1:

- C-F: fluorine atom, [F] + F[C](F)Oc1ccc2nonc2c1 | 127.0
- C-O: F[C](F)F + [O]c1ccc2nonc2c1 | 78.7
- C-O: [O]C(F)(F)F + [c]1ccc2nonc2c1 | 109.9
- C-H: FC(F)(F)Oc1[c]cc2nonc2c1 + hydrogen atom, [H] | 115.4
- C-H: FC(F)(F)Oc1c[c]c2nonc2c1 + hydrogen atom, [H] | 116.0
- C-H: FC(F)(F)Oc1[c]c2nonc2cc1 + hydrogen atom, [H] | 117.0